## Bond lengths and angles of CC(=O)Nc1cc(C)cc(C)c1OC(=O)c1ccc[nH]1, calculated (gas phase, atoms numbered as in the SMILES, hydrogens last)

| bond | length (Å) |
| --- | --- |
| C1-C2 | 1.511 |
| C2=O3 | 1.215 |
| C2-N4 | 1.370 |
| N4-C5 | 1.401 |
| C5:C6 | 1.394 |
| C6:C7 | 1.393 |
| C7-C8 | 1.503 |
| C7:C9 | 1.392 |
| C9:C10 | 1.393 |
| C10-C11 | 1.500 |
| C10:C12 | 1.385 |
| C12-O13 | 1.401 |
| O13-C14 | 1.361 |
| C14=O15 | 1.205 |
| C14-C16 | 1.452 |
| C16:C17 | 1.382 |
| C17:C18 | 1.412 |
| C18:C19 | 1.381 |
| C19:N20 | 1.357 |
| C12:C5 | 1.396 |
| N20:C16 | 1.368 |

| angle | value (degrees) |
| --- | --- |
| C1-C2-O3 | 121.8 |
| C1-C2-N4 | 114.1 |
| O3-C2-N4 | 124.1 |
| C2-N4-C5 | 128.2 |
| N4-C5-C6 | 124.4 |
| N4-C5-C12 | 116.8 |
| C6-C5-C12 | 118.8 |
| C5-C6-C7 | 119.9 |
| C6-C7-C8 | 119.8 |
| C6-C7-C9 | 119.7 |
| C8-C7-C9 | 120.5 |
| C7-C9-C10 | 121.6 |
| C9-C10-C11 | 121.9 |
| C9-C10-C12 | 117.4 |